Conformers of C=C[C@H](N)O/C=C\c1ccc(N)cc1, computed (isolated molecules, atoms numbered as in the SMILES, hydrogens last, ±0.4 kJ/mol)

conformer	shape	relative energy (kJ/mol)
1	C1-C2-C3-N4 -17°; C2-C3-N4-H19 -63°; C2-C3-O5-C6 -165°; C3-O5-C6-C7 -161°; C6-C7-C8-C9 174°	0.00
2	C1-C2-C3-N4 -17°; C2-C3-N4-H19 -63°; C2-C3-O5-C6 -164°; C3-O5-C6-C7 -159°; C6-C7-C8-C9 -3°	0.08
3	C1-C2-C3-N4 129°; C2-C3-N4-H19 -61°; C2-C3-O5-C6 -163°; C3-O5-C6-C7 -160°; C6-C7-C8-C9 -1°	0.35
4	C1-C2-C3-N4 -122°; C2-C3-N4-H19 -60°; C2-C3-O5-C6 -167°; C3-O5-C6-C7 -159°; C6-C7-C8-C9 172°	5.93
5	C1-C2-C3-N4 -116°; C2-C3-N4-H19 -58°; C2-C3-O5-C6 -165°; C3-O5-C6-C7 -158°; C6-C7-C8-C9 -8°	6.22